Distorted molecules: computed positions (Å) and forces (eV/Å, ±0.009); atoms in the order of the SMILES, hydrogens last

## C=C[C@@H](S/C=C/C)[Si](C)(C)C

Energy above the relaxed shape: 4.216 eV

atom	x (Å)	y (Å)	z (Å)	Fx (eV/Å)	Fy (eV/Å)	Fz (eV/Å)
C1	-2.272	1.536	-0.189	1.998	-2.499	0.454
C2	-0.947	1.435	-0.162	0.463	-2.658	0.914
C3	-0.278	0.073	0.255	2.729	3.531	-1.838
S4	0.979	-0.374	-1.149	-1.411	0.505	1.845
C5	-0.190	-0.696	-2.461	2.622	4.080	7.712
C6	0.200	-1.568	-3.194	-1.180	-6.669	-9.496
C7	-0.668	-1.832	-4.475	1.009	2.853	-2.463
Si8	0.697	0.346	1.830	-1.003	-1.595	0.809
C9	1.791	1.759	1.893	7.155	-4.265	-0.724
C10	1.473	-1.266	2.325	1.573	-3.955	-1.091
C11	-0.574	0.642	3.119	-1.859	0.863	3.244
H12	-2.953	0.739	-0.055	-0.199	-0.982	0.416
H13	-2.695	2.357	-0.519	-1.997	4.234	-1.309
H14	-0.263	2.251	-0.375	-0.210	-0.090	-0.043
H15	-0.910	-0.719	0.473	-1.498	-1.409	-0.094
H16	-0.823	0.047	-2.552	-3.621	2.960	-0.812
H17	0.964	-2.262	-3.131	1.570	-0.874	0.854
H18	-0.086	-1.591	-5.551	-1.076	-0.720	2.903
H19	-1.541	-1.070	-4.545	1.231	-1.548	0.386
H20	-0.992	-2.848	-4.555	-0.377	-0.498	0.068
H21	2.624	1.749	0.948	-1.860	-0.476	2.509
H22	1.405	2.598	1.678	-3.470	6.235	-1.169
H23	2.412	1.897	2.835	-0.821	-0.463	-1.087
H24	1.892	-1.338	3.399	-0.584	0.224	-1.771
H25	0.795	-2.253	2.162	0.860	2.492	0.669
H26	2.317	-1.653	1.541	-1.420	1.350	1.921
H27	-1.432	-0.087	3.234	1.220	0.205	-0.266
H28	-1.181	1.587	3.043	0.861	-0.451	-0.304
H29	-0.113	0.742	4.214	-0.707	-0.380	-2.237

## O=C(O)[C@@H](CC(F)(F)F)C(F)F

Energy above the relaxed shape: 8.749 eV

atom	x (Å)	y (Å)	z (Å)	Fx (eV/Å)	Fy (eV/Å)	Fz (eV/Å)
O1	0.913	-1.255	-1.346	6.804	-3.798	-19.725
C2	0.644	-1.035	-0.356	13.374	-11.355	10.727
O3	1.196	-1.897	0.842	3.370	-1.107	-5.343
C4	-0.274	-0.503	0.091	-21.526	16.055	11.093
C5	-0.169	1.060	-0.329	-2.740	2.552	6.227
C6	0.829	1.816	0.560	5.384	-0.267	-0.703
F7	1.224	3.031	0.112	-2.880	0.736	0.375
F8	2.175	1.304	0.407	-1.999	-1.669	1.023
F9	0.562	1.862	1.897	-0.082	-0.159	-2.332
C10	-1.691	-0.927	-0.400	4.347	-4.197	4.844
F11	-2.583	-0.266	0.121	-4.371	4.678	2.410
F12	-1.949	-2.192	0.098	0.886	-0.473	-0.736
H13	1.904	-2.431	0.154	-2.495	1.632	3.471
H14	-0.342	-0.521	1.174	-0.160	0.037	0.023
H15	-0.007	1.105	-1.323	0.844	0.758	-3.053
H16	-1.086	1.892	0.060	1.561	-3.114	-1.615
H17	-1.743	-0.936	-1.355	-0.322	-0.309	-6.686

## BCc1ccc(C#N)cc1

Energy above the relaxed shape: 0.355 eV

atom	x (Å)	y (Å)	z (Å)	Fx (eV/Å)	Fy (eV/Å)	Fz (eV/Å)
B1	-0.133	-1.647	2.172	-0.841	-0.152	-0.478
C2	-0.610	-0.165	2.188	0.065	0.945	0.843
C3	-0.273	0.147	0.756	-0.315	-0.185	-0.391
C4	-1.257	-0.098	-0.226	3.792	1.810	-2.555
C5	-0.899	0.200	-1.606	-0.019	-0.812	1.784
C6	0.404	0.597	-1.950	-1.017	0.016	0.988
C7	0.728	0.877	-3.311	-0.866	-0.876	4.016
N8	0.999	1.023	-4.391	1.025	0.722	-4.216
C9	1.343	0.776	-0.922	1.195	0.705	-0.878
C10	1.030	0.586	0.395	-1.290	-0.730	0.043
H11	-0.922	-2.465	1.787	0.203	-0.001	0.170
H12	0.992	-1.937	2.334	0.381	-0.039	0.158
H13	-0.026	0.501	2.841	-0.116	-0.271	-0.161
H14	-1.673	0.050	2.367	0.340	-0.395	-0.059
H15	-2.215	-0.410	-0.011	-1.782	-0.664	0.600
H16	-1.621	0.007	-2.377	-0.193	0.135	-0.226
H17	2.357	1.128	-1.179	-0.651	-0.287	0.065
H18	1.785	0.722	1.145	0.086	0.080	0.297

## N#C[C@@H]1C[C@@H]1/C=C/C1CC1

Energy above the relaxed shape: 0.638 eV

atom	x (Å)	y (Å)	z (Å)	Fx (eV/Å)	Fy (eV/Å)	Fz (eV/Å)
N1	-1.710	0.248	2.942	-0.012	0.023	-0.080
C2	-2.158	0.066	1.890	-0.071	-0.329	0.051
C3	-2.687	-0.170	0.574	-0.375	-0.853	-1.051
C4	-2.627	-1.584	-0.108	8.158	3.268	5.958
C5	-1.708	-0.403	-0.571	-1.303	-0.641	-0.023
C6	-0.260	-0.355	-0.305	-0.069	-0.336	0.033
C7	0.626	0.197	-1.136	-0.031	0.006	-0.044
C8	2.080	0.301	-0.881	0.003	0.014	0.033
C9	2.623	1.531	-0.192	-0.006	0.002	-0.004
C10	2.640	0.200	0.507	0.020	-0.013	-0.016
H11	-3.587	0.381	0.349	0.087	0.201	0.013
H12	-3.350	-1.908	-0.628	-5.137	-2.154	-3.692
H13	-2.012	-2.277	0.559	-1.304	0.602	-1.218
H14	-2.025	0.022	-1.513	0.065	0.200	0.012
H15	0.077	-0.793	0.628	0.001	0.006	0.006
H16	0.273	0.624	-2.071	0.002	-0.014	0.009
H17	2.708	-0.087	-1.673	-0.019	0.005	0.004
H18	3.557	1.939	-0.544	0.009	0.005	-0.003
H19	1.898	2.255	0.150	0.000	0.000	0.001
H20	3.591	-0.296	0.626	-0.016	0.008	0.001
H21	1.951	0.064	1.325	-0.002	0.002	0.009